Distorted molecules: calculated positions (nm), displacements from the relaxed shape (nm), forces (kJ/mol/nm, ±9) and work on the way back, half of force times distance (kJ/mol); atoms in the order of the SMILES, hydrogens last

CC#CCOC(=S)CCC

C1: at (-0.4091, 0.2236, -0.0729); moved by (0.0118, 0.0051, -0.0026); force (-5835, 1181, 6707); work (40.1)
C2: at (-0.3083, 0.1435, -0.1025); moved by (0.0041, 0.0167, 0.0006); force (6605, -5947, -1121); work (36.5)
C3: at (-0.2200, 0.0571, -0.1181); moved by (0.0021, 0.0057, 0.0113); force (-2617, 1557, 227); work (-3.0)
C4: at (-0.1288, -0.0459, -0.1581); moved by (-0.0131, -0.0043, 0.0059); force (3251, 544, 157); work (22.0)
O5: at (0.0040, -0.0198, -0.0831); moved by (0.0054, -0.0098, -0.0003); force (-8430, 4902, 1067); work (46.9)
C6: at (0.0963, -0.0924, -0.1056); moved by (-0.0113, -0.0070, -0.0075); force (6052, 3931, 5663); work (69.2)
S7: at (0.1231, -0.1973, -0.2037); moved by (0.0005, 0.0123, -0.0009); force (1316, -7648, -6808); work (43.6)
C8: at (0.2053, -0.0395, -0.0121); moved by (-0.0077, 0.0030, -0.0117); force (5568, 1853, 3691); work (40.2)
C9: at (0.1945, -0.0796, 0.1430); moved by (0.0104, 0.0186, 0.0038); force (-15999, -5927, -12683); work (162.4)
C10: at (0.2780, -0.0637, 0.2273); moved by (-0.0105, -0.0112, -0.0127); force (16410, 6799, 13390); work (209.3)
H11: at (-0.4541, 0.2630, -0.1538); moved by (-0.0037, -0.0133, 0.0038); force (-1359, 1858, -2422); work (14.4)
H12: at (-0.3943, 0.2977, 0.0165); moved by (-0.0047, 0.0099, 0.0090); force (37, -1019, -1912); work (13.7)
H13: at (-0.5095, 0.1538, -0.0196); moved by (-0.0016, -0.0102, 0.0146); force (2714, 1626, -1456); work (21.1)
H14: at (-0.0935, -0.0428, -0.2595); moved by (-0.0059, -0.0091, 0.0094); force (-345, 639, -822); work (5.8)
H15: at (-0.1271, -0.1518, -0.1450); moved by (0.0176, -0.0069, 0.0001); force (-1761, -833, 713); work (12.6)
H16: at (0.2223, 0.0849, 0.0123); moved by (0.0078, 0.0183, 0.0088); force (-955, -2934, -1566); work (37.5)
H17: at (0.3239, -0.0753, -0.0326); moved by (0.0143, 0.0028, 0.0029); force (-3250, 735, -175); work (22.5)
H18: at (0.1754, -0.1897, 0.1522); moved by (-0.0069, 0.0174, 0.0184); force (89, -301, -1206); work (14.0)
H19: at (0.0880, -0.0595, 0.1806); moved by (0.0032, 0.0063, 0.0100); force (1078, 754, -615); work (-1.0)
H20: at (0.3923, -0.1016, 0.2122); moved by (0.0041, -0.0165, 0.0018); force (-2225, 1147, -505); work (14.5)
H21: at (0.2846, 0.0824, 0.2415); moved by (-0.0052, 0.0262, -0.0064); force (540, -3440, 103); work (46.8)
H22: at (0.2707, -0.1043, 0.3299); moved by (0.0029, -0.0113, -0.0090); force (-888, 526, -431); work (2.3)

Sum of the work: 871.4 kJ/mol. Energy above the relaxed shape: 862.8 kJ/mol

ClC[C@@H]1C[C@H]1/C=C\c1ccc(Cl)cc1

Cl1: at (-0.0310, -0.1471, -0.3234); moved by (0.0010, 0.0027, -0.0097); force (-603, -2533, 146); work (4.4)
C2: at (0.0027, 0.0170, -0.3413); moved by (-0.0010, -0.0076, -0.0040); force (976, 2995, 704); work (13.3)
C3: at (-0.0814, 0.1016, -0.2422); moved by (-0.0049, -0.0078, 0.0023); force (3172, 1779, 378); work (14.3)
C4: at (-0.0187, 0.2423, -0.1945); moved by (-0.0011, 0.0027, 0.0039); force (461, -3368, -452); work (5.7)
C5: at (-0.0313, 0.1251, -0.0969); moved by (-0.0014, 0.0008, 0.0048); force (2579, -1017, -2542); work (8.3)
C6: at (-0.1266, 0.1300, 0.0072); moved by (0.0030, -0.0031, 0.0010); force (-2509, 387, 2238); work (3.2)
C7: at (-0.1294, 0.0612, 0.1252); moved by (-0.0008, -0.0048, 0.0029); force (-514, 1402, -1806); work (5.8)
C8: at (-0.0369, -0.0387, 0.1691); moved by (-0.0055, -0.0025, 0.0046); force (601, -1128, -1900); work (4.6)
C9: at (0.0148, -0.1391, 0.0782); moved by (-0.0027, -0.0057, 0.0014); force (-1846, 2762, 1314); work (4.5)
C10: at (0.1009, -0.2282, 0.1214); moved by (-0.0076, 0.0010, 0.0015); force (3804, -3190, -981); work (16.8)
C11: at (0.1564, -0.2203, 0.2491); moved by (0.0057, 0.0081, -0.0031); force (-103, -1754, 207); work (7.7)
Cl12: at (0.2671, -0.3463, 0.3027); moved by (0.0031, 0.0012, -0.0038); force (-181, 492, -282); work (-0.6)
C13: at (0.1055, -0.1346, 0.3390); moved by (0.0033, -0.0003, -0.0030); force (-893, 1819, 710); work (2.8)
C14: at (0.0075, -0.0388, 0.2958); moved by (-0.0035, 0.0008, -0.0019); force (1600, -942, 1964); work (5.0)
H15: at (0.1139, 0.0288, -0.3166); moved by (0.0037, -0.0081, 0.0028); force (-1496, 185, -520); work (4.2)
H16: at (-0.0186, 0.0477, -0.4460); moved by (-0.0006, 0.0016, -0.0044); force (299, -147, 735); work (1.8)
H17: at (-0.1840, 0.1095, -0.2605); moved by (-0.0005, 0.0030, -0.0009); force (-1320, -225, -130); work (-0.1)
H18: at (-0.0858, 0.3202, -0.1864); moved by (-0.0012, -0.0029, -0.0014); force (-1281, 1372, 274); work (1.4)
H19: at (0.0795, 0.2693, -0.2296); moved by (-0.0019, 0.0040, 0.0035); force (84, -138, -37); work (0.4)
H20: at (0.0681, 0.0690, -0.0795); moved by (0.0060, -0.0036, -0.0016); force (-1662, 981, -30); work (6.7)
H21: at (-0.2143, 0.2011, -0.0086); moved by (-0.0044, -0.0031, 0.0014); force (1222, -831, 156); work (1.3)
H22: at (-0.2084, 0.0888, 0.1918); moved by (-0.0029, -0.0013, -0.0030); force (-325, 13, 395); work (0.1)
H23: at (-0.0131, -0.1351, -0.0214); moved by (0.0044, 0.0014, 0.0039); force (-734, -149, -1641); work (4.9)
H24: at (0.1511, -0.3047, 0.0519); moved by (0.0056, 0.0000, -0.0001); force (-1095, 1154, 940); work (3.1)
H25: at (0.1401, -0.1338, 0.4410); moved by (0.0047, 0.0019, -0.0037); force (48, 39, 68); work (0.0)
H26: at (-0.0215, 0.0373, 0.3663); moved by (0.0059, 0.0035, -0.0012); force (-283, 42, 90); work (0.8)

Sum of the work: 120.7 kJ/mol. Energy above the relaxed shape: 121.6 kJ/mol